Bonds broken and formed, computed (isolated molecules, 298.15 K, bond dissociation enthalpies in kcal/mol, from a machine-learned potential, ±0.5 kcal/mol)

Oc1ccc2nc(S)[nH]c2c1 + ammonia, N → hydroxylamine, NO + Sc1nc2ccccc2[nH]1: ΔH 41.4 kcal/mol
  broken: O-C in Oc1ccc2nc(S)[nH]c2c1 111.0, N-H in ammonia, N 107.2
  formed: O-N in hydroxylamine, NO 63.6, C-H in Sc1nc2ccccc2[nH]1 113.2